# Computed electron affinities of radicals (isolated molecules, 298.15 K, machine-learned potential, ±2 kJ/mol)

radical,anion,electron affinity (kJ/mol)
[CH2]C(=O)Oc1nccc(C(F)(F)F)n1,[CH2-]C(=O)Oc1nccc(C(F)(F)F)n1,244
[CH2]C(=O)CC=CC(=O)CC=O,[CH2-]C(=O)CC=CC(=O)CC=O,239
CC(=O)[CH]C=CC(=O)CC=O,CC(=O)[CH-]C=CC(=O)CC=O,281
CC(=O)CC=CC(=O)[CH]C=O,CC(=O)CC=CC(=O)[CH-]C=O,313
[CH2]S(=O)(=O)C1CCCC(Cl)C1,[CH2-]S(=O)(=O)C1CCCC(Cl)C1,237
CS(=O)(=O)[C]1CCCC(Cl)C1,CS(=O)(=O)[C-]1CCCC(Cl)C1,206
C[Si](C)(C)C([O])c1ccccc1,C[Si](C)(C)C([O-])c1ccccc1,180